Computed bonds broken and formed (isolated molecules, 298.15 K, bond dissociation enthalpies in kJ/mol, from a machine-learned potential, ±2 kJ/mol)

CCCCCCCC + OO → CCCCCCCO + CO: ΔH -196.1 kJ/mol
  broken: C-C in CCCCCCCC 372.0, O-O in OO 209.5
  formed: C-O in CCCCCCCO 393.5, C-O in CO 384.1

CCCCCCNC(C)=O + Br → CC(=O)NCCCCC(C)Br + [H][H]: ΔH 40.4 kJ/mol
  broken: C-H in CCCCCCNC(C)=O 413.9, Br-H in Br 364.7
  formed: C-Br in CC(=O)NCCCCC(C)Br 302.8, H-H in [H][H] 435.4